**Proton affinities (calculated, isolated molecules, 298.15 K, ±0.019 eV)**

O=CCC#CCC=O

ion formed	atom	proton affinity (eV)
O=CCC#CCC=[OH+]	O	8.904

O=CCC#CCO

ion formed	atom	proton affinity (eV)
O=CCC#CC[OH2+]	O	8.513
OCC#CCC=[OH+]	O	8.487

O=CCC#CCS

ion formed	atom	proton affinity (eV)
[OH+]=CCC#CCS	O	8.441
O=CCC#CC[SH2+]	S	8.420

O=[N+]([O-])CC#CCCO

ion formed	atom	proton affinity (eV)
O=[N+]([O-])CC#CCC[OH2+]	O	8.578

OCC#CCBr

ion formed	atom	proton affinity (eV)
[OH2+]CC#CCBr	O	7.897